Calculated positions (Å) and forces (eV/Å, ±0.009), distorted molecules. Atoms in the order of the SMILES, hydrogens last

C[S@@](=O)/N=C/C=C/[SiH3]

Energy above the relaxed shape: 0.161 eV

atom x y z Fx Fy Fz
C1 3.077 -1.906 0.719 0.269 1.390 0.327
S2 2.885 -0.537 -0.426 -0.084 0.110 0.199
O3 2.518 -1.144 -1.710 -0.059 -0.088 -0.395
N4 1.493 0.096 0.358 1.654 -0.061 1.183
C5 0.476 0.208 -0.364 -1.100 -0.500 -1.242
C6 -0.769 0.740 0.142 0.741 0.606 1.520
C7 -1.874 0.829 -0.580 -0.346 0.012 -0.265
Si8 -3.439 1.513 0.086 -1.187 0.659 -1.006
H9 2.195 -2.479 0.650 -0.915 -0.830 -0.094
H10 3.957 -2.435 0.429 0.451 -0.377 -0.200
H11 3.181 -1.476 1.710 0.066 -0.072 0.134
H12 0.475 -0.181 -1.382 0.031 0.077 -0.273
H13 -0.722 1.110 1.175 -0.096 -0.221 -0.347
H14 -1.788 0.485 -1.590 -0.183 -0.209 -0.596
H15 -3.907 2.703 -0.779 0.356 -0.790 0.601
H16 -4.533 0.496 0.035 0.273 0.181 0.031
H17 -3.245 1.956 1.453 0.128 0.112 0.424

C#CCCC(=O)OC(=O)Cc1ccncc1

Energy above the relaxed shape: 5.862 eV

atom x y z Fx Fy Fz
C1 -0.827 -2.509 -0.282 3.006 -5.008 -11.459
C2 -1.060 -2.085 0.699 -5.565 7.917 16.635
C3 -1.529 -1.305 2.079 8.627 -11.616 -0.646
C4 -0.248 -0.768 2.605 -4.452 0.939 5.952
C5 0.309 0.307 1.970 4.107 6.465 -4.057
O6 1.515 0.669 1.778 -4.407 -1.920 1.285
O7 -0.776 1.069 1.493 0.474 1.987 -1.135
C8 -0.630 2.276 0.609 3.028 -1.581 0.672
O9 -1.424 3.140 0.590 -0.953 -0.326 0.399
C10 0.696 2.314 -0.261 -2.678 -2.946 1.390
C11 0.666 1.188 -1.213 0.265 -4.071 -2.134
C12 -0.435 0.861 -2.153 6.264 -3.143 1.336
C13 -0.418 -0.250 -2.961 5.073 -1.996 1.042
N14 0.732 -1.244 -2.966 -3.701 3.293 0.660
C15 1.610 -0.914 -2.040 1.451 -2.497 -2.661
C16 1.693 0.217 -1.290 0.573 1.790 3.415
H17 -0.486 -2.746 -1.193 0.769 -1.030 -2.595
H18 -2.201 -0.719 1.958 -7.814 7.366 -2.001
H19 -1.928 -2.130 2.769 0.762 1.105 -0.910
H20 0.479 -1.382 2.867 2.916 -3.536 0.769
H21 -0.569 -0.344 3.785 0.962 -0.648 -3.035
H22 1.567 2.347 0.325 0.852 0.096 0.623
H23 0.515 3.093 -0.851 -0.267 3.921 -1.896
H24 -1.225 1.390 -2.141 -5.580 4.068 -0.122
H25 -1.041 -0.470 -3.754 -1.719 -0.147 -1.028
H26 2.475 -1.622 -2.086 -0.637 0.667 0.670
H27 2.556 0.147 -0.537 -1.354 0.855 -1.169